# Computed reaction enthalpies from bond strengths (gas phase, 298.15 K, bond dissociation enthalpies in kcal/mol, ±0.4 kcal/mol)

[C-]#[N+]COC + S → CS + [C-]#[N+]CO; broken C-O in [C-]#[N+]COC 85.6, S-H in S 90.9; formed C-S in CS 74.4, O-H in [C-]#[N+]CO 106.6; ΔH 176.5 - 181.0 = -4.5 kcal/mol

[C-]#[N+]COC(C)=O + C → [C-]#[N+]CC + CC(=O)O; broken C-O in [C-]#[N+]COC(C)=O 80.4, C-H in C 104.7; formed C-C in [C-]#[N+]CC 85.4, O-H in CC(=O)O 109.3; ΔH 185.1 - 194.7 = -9.6 kcal/mol

[C-]#[N+]CP(C)C + F → [C-]#[N+]CF + CPC; broken C-P in [C-]#[N+]CP(C)C 68.6, F-H in F 136.3; formed C-F in [C-]#[N+]CF 104.2, P-H in CPC 80.1; ΔH 204.9 - 184.3 = 20.6 kcal/mol

C#CCC[SiH2]c1ccc(F)cc1 + ClCl → C#CC(Cl)C[SiH2]c1ccc(F)cc1 + Cl; broken C-H in C#CCC[SiH2]c1ccc(F)cc1 86.9, Cl-Cl in ClCl 57.8; formed C-Cl in C#CC(Cl)C[SiH2]c1ccc(F)cc1 69.0, H-Cl in Cl 103.0; ΔH 144.7 - 172.0 = -27.3 kcal/mol

C#CC[SiH2]C + ClCl → Cl + C#CC(Cl)[SiH2]C; broken H-C in C#CC[SiH2]C 88.3, Cl-Cl in ClCl 57.8; formed H-Cl in Cl 103.0, C-Cl in C#CC(Cl)[SiH2]C 67.5; ΔH 146.1 - 170.5 = -24.4 kcal/mol